Geometry and vibrations, calculated (gas phase, Å, at the energy minimum):

O=C(Nc1cccnn1)[C@@]12NCC[C@@H]1C[C@H](F)S2, C11H13FN4OS

31
O=C(Nc1cccnn1)[C@@]12NCC[C@@H]1C[C@H](F)S2 C11H13FN4OS
O 0.92 -0.43 -1.42
C 0.10 0.01 -0.64
N -1.24 -0.01 -0.81
C -1.96 -0.49 -1.89
C -1.37 -0.95 -3.08
C -2.24 -1.38 -4.05
C -3.61 -1.32 -3.79
N -4.11 -0.88 -2.64
N -3.28 -0.46 -1.69
C 0.54 0.67 0.68
N -0.57 0.75 1.64
C -0.33 -0.33 2.61
C 1.18 -0.38 2.78
C 1.69 -0.15 1.35
C 2.99 0.63 1.22
C 2.66 2.11 1.25
F 2.45 2.52 2.57
S 1.19 2.32 0.26
H -1.78 0.33 -0.02
H -0.30 -0.96 -3.19
H -1.88 -1.75 -5.00
H -4.34 -1.64 -4.51
H -0.52 1.64 2.11
H -0.71 -1.27 2.19
H -0.88 -0.14 3.53
H 1.50 0.43 3.43
H 1.54 -1.32 3.19
H 1.78 -1.10 0.82
H 3.45 0.42 0.25
H 3.70 0.39 2.00
H 3.45 2.75 0.85

Frequencies (harmonic, cm-1): 24, 29, 46, 79, 112, 136, 162, 181, 220, 252, 266, 350, 355, 366, 384, 386, 398, 457, 534, 544, 574, 608, 640, 659, 695, 730, 764, 775, 794, 811, 829, 832, 851, 885, 906, 934, 956, 964, 989, 998, 1018, 1024, 1028, 1039, 1055, 1072, 1089, 1124, 1137, 1144, 1175, 1205, 1208, 1228, 1239, 1251, 1274, 1312, 1318, 1328, 1353, 1359, 1365, 1379, 1410, 1453, 1475, 1478, 1501, 1514, 1553, 1608, 1626, 1748, 3042, 3062, 3067, 3088, 3113, 3118, 3121, 3129, 3196, 3212, 3249, 3509, 3530
Zero-point energy: 640.0 kJ/mol
Entropy at 298.15 K (vibrations below 60 cm^-1 counted as 60): 517.3 J/(mol K)
Rotational constants (GHz): 0.996, 0.201, 0.191

O=C(Nc1cccnn1)[C@@]12NCC[C@H]1C[C@H](F)S2, C11H13FN4OS

31
O=C(Nc1cccnn1)[C@@]12NCC[C@H]1C[C@H](F)S2 C11H13FN4OS
O 1.35 0.60 0.15
C 0.16 0.32 0.20
N -0.82 0.99 -0.45
C -0.69 2.11 -1.27
C 0.49 2.83 -1.44
C 0.42 3.92 -2.27
C -0.81 4.21 -2.87
N -1.90 3.48 -2.67
N -1.84 2.43 -1.87
C -0.39 -0.83 1.07
N -1.65 -1.29 0.49
C -1.20 -2.22 -0.60
C 0.31 -2.53 -0.37
C 0.48 -2.08 1.07
C 1.74 -1.77 1.85
C 1.19 -1.19 3.15
F 0.91 -2.23 4.03
S -0.36 -0.28 2.80
H -1.75 0.59 -0.38
H 1.40 2.53 -0.93
H 1.28 4.55 -2.46
H -0.93 5.05 -3.54
H -2.15 -1.80 1.20
H -1.37 -1.75 -1.57
H -1.81 -3.12 -0.55
H 0.94 -1.95 -1.04
H 0.53 -3.59 -0.52
H -0.09 -2.79 1.68
H 2.32 -2.66 2.10
H 2.36 -1.04 1.35
H 1.88 -0.53 3.67

Frequencies (harmonic, cm-1): 23, 40, 60, 73, 105, 135, 169, 178, 197, 254, 278, 297, 356, 382, 386, 397, 442, 463, 503, 543, 556, 617, 626, 644, 703, 720, 754, 764, 786, 806, 824, 831, 857, 875, 910, 930, 948, 955, 982, 991, 1017, 1019, 1029, 1039, 1067, 1112, 1116, 1121, 1146, 1165, 1179, 1205, 1206, 1216, 1236, 1253, 1279, 1307, 1314, 1331, 1353, 1357, 1360, 1405, 1426, 1440, 1476, 1480, 1505, 1521, 1550, 1609, 1626, 1742, 3006, 3068, 3076, 3084, 3116, 3123, 3134, 3160, 3197, 3212, 3254, 3513, 3528
Zero-point energy: 640.2 kJ/mol
Entropy at 298.15 K (vibrations below 60 cm^-1 counted as 60): 519.5 J/(mol K)
Rotational constants (GHz): 0.894, 0.213, 0.200

CC(=O)N[C@@H]1OC[C@H](C(C)=O)CN[C@H]1C(C)(C)C, C13H24N2O3

42
CC(=O)N[C@@H]1OC[C@H](C(C)=O)CN[C@H]1C(C)(C)C C13H24N2O3
C -0.10 1.61 -4.16
C 0.36 1.86 -2.75
O 0.83 2.93 -2.40
N 0.16 0.82 -1.88
C 0.48 0.92 -0.48
O 1.77 0.42 -0.19
C 1.96 -0.97 -0.43
C 1.84 -1.76 0.86
C 2.21 -3.21 0.65
C 2.84 -3.93 1.81
O 1.98 -3.76 -0.41
C 0.41 -1.70 1.43
N -0.16 -0.38 1.58
C -0.64 0.26 0.37
C -1.78 1.26 0.72
C -1.31 2.25 1.78
C -2.96 0.46 1.27
C -2.25 2.03 -0.51
H -0.09 0.55 -4.42
H -1.11 1.99 -4.27
H 0.55 2.16 -4.84
H -0.29 -0.00 -2.23
H 0.57 1.98 -0.26
H 2.96 -1.08 -0.85
H 1.26 -1.35 -1.17
H 2.52 -1.31 1.60
H 2.90 -5.00 1.60
H 2.26 -3.76 2.72
H 3.84 -3.53 1.98
H 0.40 -2.20 2.40
H -0.25 -2.28 0.77
H 0.48 0.23 2.07
H -1.09 -0.54 -0.24
H -1.06 1.75 2.71
H -0.44 2.83 1.45
H -2.11 2.96 1.99
H -3.76 1.14 1.57
H -2.66 -0.13 2.13
H -3.36 -0.21 0.51
H -3.10 2.66 -0.23
H -2.58 1.36 -1.31
H -1.48 2.69 -0.92

Frequencies (harmonic, cm-1): 33, 39, 48, 52, 56, 67, 80, 130, 136, 153, 189, 218, 232, 235, 254, 260, 287, 288, 314, 327, 345, 369, 377, 407, 412, 426, 440, 474, 504, 535, 563, 589, 604, 618, 643, 679, 747, 797, 883, 886, 907, 942, 949, 952, 955, 962, 969, 992, 1006, 1015, 1033, 1043, 1058, 1071, 1098, 1122, 1131, 1140, 1148, 1196, 1203, 1219, 1252, 1268, 1273, 1285, 1310, 1323, 1333, 1357, 1365, 1371, 1393, 1396, 1396, 1403, 1406, 1422, 1427, 1434, 1472, 1476, 1484, 1486, 1493, 1496, 1496, 1499, 1509, 1511, 1515, 1522, 1532, 1540, 1762, 1763, 2994, 3024, 3026, 3027, 3034, 3036, 3041, 3051, 3052, 3075, 3094, 3098, 3102, 3104, 3109, 3113, 3116, 3126, 3128, 3130, 3164, 3164, 3534, 3640
Zero-point energy: 967.5 kJ/mol
Entropy at 298.15 K (vibrations below 60 cm^-1 counted as 60): 612.1 J/(mol K)
Rotational constants (GHz): 0.548, 0.284, 0.215

CSc1cccc(CCC#N)c1, C10H11NS

23
CSc1cccc(CCC#N)c1 C10H11NS
C -3.09 -1.90 2.27
S -2.82 -0.42 1.29
C -1.23 -0.68 0.61
C -0.45 -1.81 0.84
C 0.81 -1.92 0.24
C 1.28 -0.91 -0.59
C 0.51 0.22 -0.83
C 1.03 1.34 -1.68
C 1.82 2.35 -0.83
C 2.36 3.44 -1.63
N 2.77 4.29 -2.30
C -0.74 0.33 -0.23
H -2.33 -2.00 3.05
H -4.06 -1.77 2.74
H -3.10 -2.79 1.65
H -0.80 -2.61 1.47
H 1.41 -2.80 0.42
H 2.26 -1.01 -1.05
H 0.21 1.86 -2.18
H 1.69 0.95 -2.46
H 2.65 1.85 -0.32
H 1.18 2.77 -0.05
H -1.35 1.20 -0.42

Frequencies (harmonic, cm-1): 27, 38, 60, 84, 167, 176, 188, 247, 262, 296, 364, 402, 429, 442, 471, 568, 616, 696, 712, 751, 770, 791, 888, 894, 902, 960, 976, 988, 989, 1014, 1024, 1042, 1113, 1128, 1184, 1197, 1242, 1294, 1301, 1326, 1344, 1361, 1382, 1456, 1477, 1480, 1495, 1504, 1518, 1621, 1646, 2297, 3048, 3058, 3068, 3101, 3122, 3139, 3150, 3160, 3175, 3194, 3217
Zero-point energy: 484.7 kJ/mol
Entropy at 298.15 K (vibrations below 60 cm^-1 counted as 60): 462.5 J/(mol K)
Rotational constants (GHz): 1.937, 0.345, 0.302

CN(CC(F)(F)F)C(=O)CCN, C6H11F3N2O

23
CN(CC(F)(F)F)C(=O)CCN C6H11F3N2O
C -1.78 0.93 -0.41
N -0.81 -0.14 -0.54
C -0.94 -1.05 -1.65
C -0.49 -0.44 -2.96
F 0.76 0.00 -2.91
F -0.58 -1.34 -3.95
F -1.27 0.60 -3.31
C 0.29 -0.27 0.26
O 1.11 -1.15 0.08
C 0.43 0.74 1.38
C 1.70 0.52 2.19
N 1.60 -0.74 2.93
H -1.44 1.85 -0.90
H -2.71 0.62 -0.88
H -1.98 1.14 0.64
H -0.31 -1.92 -1.46
H -1.98 -1.37 -1.77
H 0.43 1.75 0.95
H -0.43 0.67 2.05
H 1.80 1.33 2.90
H 2.56 0.56 1.51
H 2.37 -0.81 3.58
H 1.69 -1.50 2.27

Frequencies (harmonic, cm-1): 38, 47, 67, 79, 126, 144, 170, 227, 260, 292, 298, 328, 334, 437, 452, 516, 536, 569, 581, 617, 691, 777, 847, 884, 914, 930, 955, 1036, 1071, 1121, 1132, 1147, 1163, 1206, 1208, 1243, 1288, 1311, 1342, 1359, 1380, 1426, 1434, 1449, 1453, 1467, 1490, 1506, 1508, 1535, 1652, 1730, 3014, 3040, 3044, 3078, 3084, 3091, 3119, 3155, 3156, 3507, 3593
Zero-point energy: 482.4 kJ/mol
Entropy at 298.15 K (vibrations below 60 cm^-1 counted as 60): 472.9 J/(mol K)
Rotational constants (GHz): 1.990, 0.466, 0.426